Calculated electron affinities of radicals (gas phase, 298.15 K, machine-learned potential, ±2 kJ/mol):

{"radical": "[O]CC1CCCCC1[N+](=O)[O-]", "anion": "O=[N+]([O-])C1CCCCC1C[O-]", "electron_affinity_kj_per_mol": 228.4}